Computed bond dissociation enthalpy by substituent (gas phase, 298.15 K, ±3 kJ/mol)

substituent: molecule | product | bond dissociation enthalpy (kJ/mol)
formyl: COC(C)(O)C=O | CO[C](O)C=O + [CH3] | 291
vinyl: C=CC(C)(O)OC | C=C[C](O)OC + [CH3] | 316
isopropenyl: C=C(C)C(C)(O)OC | C=C(C)[C](O)OC + [CH3] | 323
phenyl: COC(C)(O)c1ccccc1 | CO[C](O)c1ccccc1 + [CH3] | 336
4-aminophenyl: COC(C)(O)c1ccc(N)cc1 | CO[C](O)c1ccc(N)cc1 + [CH3] | 339
nitro: COC(C)(O)[N+](=O)[O-] | CO[C](O)[N+](=O)[O-] + [CH3] | 350
fluoromethyl: COC(C)(O)CF | CO[C](O)CF + [CH3] | 370
aminomethyl: COC(C)(O)CN | CO[C](O)CN + [CH3] | 372
chloro: COC(C)(O)Cl | CO[C](O)Cl + [CH3] | 377
hydroxymethyl: COC(C)(O)CO | CO[C](O)CO + [CH3] | 381
trifluoromethoxy: COC(C)(O)OC(F)(F)F | CO[C](O)OC(F)(F)F + [CH3] | 384
acetoxy: COC(C)(O)OC(C)=O | CO[C](O)OC(C)=O + [CH3] | 386

dimethylamino: CC(=O)OC(CN(C)C)c1ccccc1 | C[C]=O + CN(C)CC([O])c1ccccc1 | 400
methoxy: COCC(OC(C)=O)c1ccccc1 | COCC([O])c1ccccc1 + C[C]=O | 414
methylthio: CSCC(OC(C)=O)c1ccccc1 | CSCC([O])c1ccccc1 + C[C]=O | 420
H: CC(=O)OC(C)c1ccccc1 | C[C]=O + CC([O])c1ccccc1 | 421
mercapto: CC(=O)OC(CS)c1ccccc1 | C[C]=O + [O]C(CS)c1ccccc1 | 421
bromo: CC(=O)OC(CBr)c1ccccc1 | C[C]=O + [O]C(CBr)c1ccccc1 | 423
methylsulfonyl: CC(=O)OC(CS(C)(=O)=O)c1ccccc1 | C[C]=O + CS(=O)(=O)CC([O])c1ccccc1 | 424

ethynyl: C#CC1CC(=O)N(Cc2ccccc2)C1 | C#C[C]1CC(=O)N(Cc2ccccc2)C1 + [H] | 361
formyl: O=CC1CC(=O)N(Cc2ccccc2)C1 | O=C[C]1CC(=O)N(Cc2ccccc2)C1 + [H] | 367
carboxy: O=C(O)C1CC(=O)N(Cc2ccccc2)C1 | O=C(O)[C]1CC(=O)N(Cc2ccccc2)C1 + [H] | 377
dimethylamino: CN(C)C1CC(=O)N(Cc2ccccc2)C1 | CN(C)[C]1CC(=O)N(Cc2ccccc2)C1 + [H] | 382
tert-butyl: CC(C)(C)C1CC(=O)N(Cc2ccccc2)C1 | CC(C)(C)[C]1CC(=O)N(Cc2ccccc2)C1 + [H] | 401
methyl: CC1CC(=O)N(Cc2ccccc2)C1 | C[C]1CC(=O)N(Cc2ccccc2)C1 + [H] | 403
isopropyl: CC(C)C1CC(=O)N(Cc2ccccc2)C1 | CC(C)[C]1CC(=O)N(Cc2ccccc2)C1 + [H] | 406
hydroxymethyl: O=C1CC(CO)CN1Cc1ccccc1 | O=C1C[C](CO)CN1Cc1ccccc1 + [H] | 409
H: O=C1CCCN1Cc1ccccc1 | O=C1C[CH]CN1Cc1ccccc1 + [H] | 411
methylsulfonyl: CS(=O)(=O)C1CC(=O)N(Cc2ccccc2)C1 | CS(=O)(=O)[C]1CC(=O)N(Cc2ccccc2)C1 + [H] | 415
acetoxy: CC(=O)OC1CC(=O)N(Cc2ccccc2)C1 | CC(=O)O[C]1CC(=O)N(Cc2ccccc2)C1 + [H] | 417
fluoro: O=C1CC(F)CN1Cc1ccccc1 | O=C1C[C](F)CN1Cc1ccccc1 + [H] | 419